**Reaction energies, calculated (gas phase, 298.15 K, ±0.7 kcal/mol)**

reaction	type	heat of reaction (kcal/mol)
C=CC1CCCC(OC(C)=O)O1 + O ⇌ C=CC1CCCC(O)O1 + CC(=O)O	hydrolysis of the C(=O)-O bond	0.6
C=CC1CCCC(OC(C)=O)O1 + Br ⇌ CC(=O)OC1CCCC(CCBr)O1	addition of hydrogen bromide to the C=C bond	-16.5
C=CC1CCCC(OC(C)=O)O1 + Cl ⇌ CC(=O)OC1CCCC(CCCl)O1	addition of hydrogen chloride to the C=C bond	-15.7
C=CC1CCCC(OC(C)=O)O1 + [H][H] ⇌ CCC1CCCC(OC(C)=O)O1	hydrogenation of the C=C bond	-31.8
NC=Cc1ccc(F)cc1 + C ⇌ C=CN + Cc1ccc(F)cc1	exchange of groups with methane	6.7
NC=Cc1ccc(F)cc1 + [H][H] ⇌ NCCc1ccc(F)cc1	hydrogenation of the C=C bond	-21.8
NC=Cc1ccc(F)cc1 + O ⇌ NCC(O)c1ccc(F)cc1	addition of water to the C=C bond	-4.9
NC=Cc1ccc(F)cc1 + BrBr ⇌ NC(Br)C(Br)c1ccc(F)cc1	addition of bromine to the C=C bond	-25.4
CC(=O)Nc1cccc2ccc3c(c12)NC(CN)CC3 + C ⇌ CC(=O)Nc1cccc2ccc3c(c12)NC(C)CC3 + CN	exchange of groups with methane	7.7
CC(=O)Nc1cccc2ccc3c(c12)NC(CN)CC3 + ClCl ⇌ CC(=O)Nc1c(Cl)ccc2ccc3c(c12)NC(CN)CC3 + Cl	chlorination of the aromatic ring	-27.4
CC(=O)Nc1cccc2ccc3c(c12)NC(CN)CC3 + O ⇌ CC(=O)O + NCC1CCc2ccc3cccc(N)c3c2N1	hydrolysis of the C(=O)-N bond	3.0
CC(=O)Nc1cccc2ccc3c(c12)NC(CN)CC3 + O[N+](=O)[O-] ⇌ CC(=O)Nc1ccc([N+](=O)[O-])c2ccc3c(c12)NC(CN)CC3 + O	nitration of the aromatic ring with nitric acid	-26.5
COCC(=O)CC(=O)OC + NO ⇌ COCC(CC(=O)OC)=NO + O	oxime formation	-11.7
COCC(=O)CC(=O)OC + CN ⇌ CN=C(COC)CC(=O)OC + O	imine formation with methylamine	-1.3
COCC(=O)CC(=O)OC + ClCl ⇌ COC(=O)CC(=O)COCCl + Cl	chlorination of a saturated carbon	-31.6
COCC(=O)CC(=O)OC + C ⇌ COC + COC(=O)CC(C)=O	exchange of groups with methane	4.5